Geometry and vibrations of OCC[C@H]1[C@H](OC(F)(F)F)CC[C@@H]1SCc1nccnn1, C12H16F3N3O2S (computed, gas phase, Å, at the energy minimum)

37
C12H16F3N3O2S
H -0.439 -1.272 2.487
H 3.241 -2.273 -1.657
C -2.121 -1.117 1.171
C -1.012 -1.215 -3.092
F -2.964 3.077 0.133
C -2.040 2.723 1.008
C -0.166 1.301 1.263
H 3.220 -0.502 -1.586
H -0.262 -2.178 0.989
H -2.617 -2.025 1.510
N -0.215 -0.165 -3.165
C 2.180 1.197 0.554
F -1.333 3.807 1.343
C 1.338 -1.392 -2.003
H -1.994 -1.106 -3.529
N 0.589 -2.508 -1.932
H 0.899 2.968 0.363
H -1.254 -3.269 -2.443
H -2.285 -0.058 -0.440
H 1.390 2.613 2.010
C 0.185 -0.107 0.792
H 0.031 -0.102 -0.290
O -2.446 -0.976 -0.206
H 2.195 1.201 -0.537
O -1.289 1.759 0.461
C -0.621 -1.236 1.408
C 2.673 -1.404 -1.327
S 2.584 -1.624 0.468
F -2.660 2.318 2.125
C 1.696 -0.163 1.050
N 0.997 -0.255 -2.603
H -0.489 1.293 2.305
C 1.098 2.161 1.063
H -2.538 -0.284 1.743
C -0.603 -2.406 -2.481
H 3.177 1.442 0.912
H 1.856 -0.227 2.133

Frequencies (harmonic, cm-1): 15, 21, 38, 53, 66, 73, 80, 110, 121, 132, 152, 178, 180, 211, 238, 264, 316, 342, 359, 367, 384, 441, 449, 453, 478, 494, 501, 549, 601, 623, 636, 639, 651, 683, 737, 782, 799, 822, 853, 856, 876, 883, 907, 917, 934, 970, 994, 1004, 1014, 1030, 1070, 1075, 1078, 1084, 1099, 1113, 1120, 1137, 1155, 1180, 1189, 1215, 1224, 1234, 1251, 1260, 1266, 1275, 1297, 1310, 1325, 1329, 1341, 1348, 1362, 1366, 1400, 1406, 1410, 1417, 1432, 1442, 1463, 1486, 1490, 1510, 1521, 1580, 1598, 3008, 3017, 3041, 3062, 3064, 3075, 3075, 3079, 3086, 3106, 3121, 3138, 3143, 3186, 3212, 3810
Zero-point energy: 180.6 kcal/mol
Entropy at 298.15 K (vibrations below 60 cm^-1 counted as 60): 612.1 J/(mol K)
Rotational constants (GHz): 0.424, 0.218, 0.188